Geometry (calculated, isolated molecules, Å, at the energy minimum):

18
C4H5BrF3N5
Br -0.651 -1.865 2.870
H 0.713 0.592 1.268
N -2.287 -2.450 0.638
H 0.460 0.876 -1.643
F -0.291 3.360 -1.246
N -0.345 -1.653 0.076
C 0.498 2.625 -0.460
C 0.981 -1.019 0.067
N 0.973 0.385 0.313
H 1.583 -1.518 0.821
H -0.894 1.039 -0.522
F 1.760 2.918 -0.762
C -1.143 -2.007 1.095
C 0.188 1.158 -0.627
F 0.286 3.016 0.806
N -1.033 -1.876 -1.061
N -2.182 -2.354 -0.715
H 1.383 -1.227 -0.922

Structure: FC(F)(F)CNCn1nnnc1Br